## Computed conformers (gas phase, atoms numbered as in the SMILES, hydrogens last, machine-learned potential, ±0.4 kJ/mol)

### NC(=O)Nc1c(O)cc(C=O)nc1F

{"conformer": "1", "shape": "H15-N1-C2-O3 -13°; N1-C2-N4-C5 168°; C2-N4-C5-C6 39°; C5-C6-O7-H18 -26°; C8-C9-C10-O11 0°; hydrogen bond O7-H···O3 1.63 Å", "delta_e_kj_per_mol": 0.00}
{"conformer": "2", "shape": "H15-N1-C2-O3 161°; N1-C2-N4-C5 -167°; C2-N4-C5-C6 -37°; C5-C6-O7-H18 24°; C8-C9-C10-O11 179°; hydrogen bond O7-H···O3 1.62 Å", "delta_e_kj_per_mol": 13.28}
{"conformer": "3", "shape": "H15-N1-C2-O3 -11°; N1-C2-N4-C5 -2°; C2-N4-C5-C6 52°; C5-C6-O7-H18 -26°; C8-C9-C10-O11 0°", "delta_e_kj_per_mol": 23.22}

### CCO[C@@H]1O[C@@H](OC)O[C@@H]1C(F)(F)F

{"conformer": "1", "shape": "C1-C2-O3-C4 -175°; C2-O3-C4-O5 -70°; O5-C6-O7-C8 59°; O9-C10-C11-F12 70°", "delta_e_kj_per_mol": 0.00}
{"conformer": "2", "shape": "C1-C2-O3-C4 -179°; C2-O3-C4-O5 -71°; O5-C6-O7-C8 -172°; O9-C10-C11-F12 -50°", "delta_e_kj_per_mol": 3.39}
{"conformer": "3", "shape": "C1-C2-O3-C4 -84°; C2-O3-C4-O5 -75°; O5-C6-O7-C8 60°; O9-C10-C11-F12 -51°", "delta_e_kj_per_mol": 4.52}
{"conformer": "4", "shape": "C1-C2-O3-C4 80°; C2-O3-C4-O5 -81°; O5-C6-O7-C8 60°; O9-C10-C11-F12 -51°", "delta_e_kj_per_mol": 5.13}